Vibrations (computed, isolated molecules, harmonic)

**C=C(C)C(=O)/C=C/[C@@H](O)C(=C)C, C10H14O2**

Vibrational wavenumbers, cm⁻¹: 26, 43, 60, 72, 106, 142, 172, 176, 240, 245, 284, 324, 330, 346, 369, 401, 461, 528, 560, 589, 640, 659, 740, 762, 842, 882, 913, 932, 942, 950, 955, 1003, 1011, 1020, 1039, 1072, 1073, 1107, 1132, 1242, 1260, 1290, 1316, 1366, 1382, 1412, 1416, 1418, 1452, 1455, 1480, 1487, 1499, 1504, 1676, 1683, 1702, 1722, 3027, 3036, 3050, 3102, 3119, 3134, 3140, 3146, 3156, 3170, 3214, 3235, 3250, 3810
Zero-point energy: 571 kJ/mol
Entropy at 298.15 K (vibrations below 60 cm^-1 counted as 60): 490.5 J/(mol K)
Rotational constants (GHz): 2.295, 0.388, 0.346

**OB(O)c1cnc(F)c(F)c1O, C5H4BF2NO3**

Vibrational wavenumbers, cm⁻¹: 64, 94, 145, 173, 269, 289, 318, 335, 353, 377, 396, 505, 507, 528, 566, 624, 626, 653, 661, 699, 755, 787, 919, 953, 969, 1014, 1101, 1212, 1292, 1310, 1323, 1365, 1406, 1424, 1513, 1519, 1642, 1682, 3196, 3698, 3879, 3885
Zero-point energy: 269 kJ/mol
Entropy at 298.15 K (vibrations below 60 cm^-1 counted as 60): 415.9 J/(mol K)
Rotational constants (GHz): 1.753, 0.659, 0.479

**C[C@@H](N)OC1(N(C)C)CCCC1, C9H20N2O**

Vibrational wavenumbers, cm⁻¹: 48, 90, 116, 145, 175, 228, 234, 246, 253, 269, 310, 322, 381, 394, 418, 432, 478, 479, 536, 544, 565, 649, 705, 832, 855, 874, 883, 903, 926, 950, 957, 978, 1018, 1025, 1042, 1057, 1068, 1096, 1104, 1124, 1159, 1187, 1194, 1205, 1222, 1251, 1265, 1275, 1286, 1303, 1337, 1349, 1354, 1364, 1390, 1412, 1438, 1447, 1465, 1477, 1492, 1495, 1497, 1498, 1500, 1510, 1517, 1519, 1528, 1662, 2953, 2972, 3040, 3045, 3046, 3051, 3060, 3076, 3077, 3083, 3100, 3106, 3122, 3125, 3125, 3145, 3146, 3151, 3506, 3600
Zero-point energy: 771 kJ/mol
Entropy at 298.15 K (vibrations below 60 cm^-1 counted as 60): 459.9 J/(mol K)
Rotational constants (GHz): 1.223, 0.792, 0.604

**C#CC[C@@H]1O[C@H]1CC(C)=O, C8H10O2**

Vibrational wavenumbers, cm⁻¹: 32, 48, 77, 102, 138, 155, 247, 285, 329, 372, 399, 460, 505, 543, 612, 650, 661, 788, 823, 858, 913, 962, 963, 1000, 1049, 1085, 1092, 1136, 1148, 1206, 1234, 1270, 1276, 1315, 1329, 1386, 1400, 1465, 1479, 1481, 1484, 1515, 1775, 2180, 3042, 3055, 3060, 3100, 3114, 3122, 3134, 3140, 3166, 3464
Zero-point energy: 422 kJ/mol
Entropy at 298.15 K (vibrations below 60 cm^-1 counted as 60): 434.6 J/(mol K)
Rotational constants (GHz): 3.316, 0.582, 0.527